**Reaction thermochemistry (computed, isolated molecules, 298.15 K, ±0.03 eV)**

| reaction | heat of reaction (eV) | Gibbs energy of reaction (eV) |
| --- | --- | --- |
| CS(=O)CN=CO + ClCl (chlorine) -> O=S(CCl)CN=CO + Cl (hydrogen chloride) | -0.978 | -0.961 |
| CS(=O)CN=CO + [H][H] (hydrogen) -> CS(=O)CNCO | -0.523 | -0.139 |
| CSC=NCC(C)(C)C + ClCl (chlorine) -> CSC=NCC(C)(C)CCl + Cl (hydrogen chloride) | -1.249 | -1.222 |
| CSC=NCC(C)(C)C + OO (hydrogen peroxide) -> CS(=O)C=NCC(C)(C)C + O (water) | -1.890 | -1.838 |
| CSC=NCCC#N + ClCl (chlorine) -> N#CCCN=CSCCl + Cl (hydrogen chloride) | -1.022 | -0.999 |
| CSC=NCCC#N + C (methane) -> C#N (hydrogen cyanide) + CCCN=CSC | 0.432 | 0.397 |